**Calculated heats of reaction (gas phase, 298.15 K, ±0.8 kcal/mol)**

reaction: type; ΔH (kcal/mol)
COC(=O)CC=C[N+](=O)[O-] + C=CC=C (1,3-butadiene) = COC(=O)CC1CC=CCC1[N+](=O)[O-]: Diels-Alder reaction with 1,3-butadiene; -44.1
COC(=O)CC=C[N+](=O)[O-] + Cl (hydrogen chloride) = COC(=O)CCC(Cl)[N+](=O)[O-]: addition of hydrogen chloride to the C=C bond; -13.7
COC(=O)CC=C[N+](=O)[O-] + C (methane) = C=C[N+](=O)[O-] + CCC(=O)OC: exchange of groups with methane; 3.6
COC(=O)CC=C[N+](=O)[O-] + ClCl (chlorine) = O=C(CC=C[N+](=O)[O-])OCCl + Cl (hydrogen chloride): chlorination of a saturated carbon; -27.5
COC(=O)CC=C[N+](=O)[O-] + ClCl (chlorine) = COC(=O)C(Cl)C=C[N+](=O)[O-] + Cl (hydrogen chloride): chlorination of a saturated carbon; -23.5
COC(=O)CC=C[N+](=O)[O-] + O (water) = CO (methanol) + O=C(O)CC=C[N+](=O)[O-]: hydrolysis of the C(=O)-O bond; 5.3
COC(=O)CC=C[N+](=O)[O-] + Br (hydrogen bromide) = COC(=O)CCC(Br)[N+](=O)[O-]: addition of hydrogen bromide to the C=C bond; -15.2
COC(=O)CC=C[N+](=O)[O-] + C (methane) = CC=C[N+](=O)[O-] + COC(C)=O (methyl acetate): exchange of groups with methane; -0.1
COC(=O)CC=Cc1ccc(Cl)cc1 + O (water) = COC(=O)CC(O)Cc1ccc(Cl)cc1: addition of water to the C=C bond; -11.1
COC(=O)CC=Cc1ccc(Cl)cc1 + Cl (hydrogen chloride) = COC(=O)CCC(Cl)c1ccc(Cl)cc1: addition of hydrogen chloride to the C=C bond; -13.9
COC(=O)CC=Cc1ccc(Cl)cc1 + ClCl (chlorine) = COC(=O)C(Cl)C=Cc1ccc(Cl)cc1 + Cl (hydrogen chloride): chlorination of a saturated carbon; -25.8
COC(=O)CC=Cc1ccc(Cl)cc1 + [H][H] (hydrogen) = COC(=O)CCCc1ccc(Cl)cc1: hydrogenation of the C=C bond; -27.6
COC(=O)CC=Cc1ccc(Cl)cc1 + O[N+](=O)[O-] (nitric acid) = COC(=O)CC=Cc1ccc(Cl)cc1[N+](=O)[O-] + O (water): nitration of the aromatic ring with nitric acid; -25.7
COC(=O)CC=Cc1ccc(Cl)cc1 + ClCl (chlorine) = COC(=O)CC=Cc1ccc(Cl)c(Cl)c1 + Cl (hydrogen chloride): chlorination of the aromatic ring; -27.3
COC(=O)CC=Cc1ccc(Cl)cc1 + O (water) = CO (methanol) + O=C(O)CC=Cc1ccc(Cl)cc1: hydrolysis of the C(=O)-O bond; 5.0
COC(=O)CC=Cc1ccc(Cl)cc1 + O[N+](=O)[O-] (nitric acid) = COC(=O)CC=Cc1ccc(Cl)c([N+](=O)[O-])c1 + O (water): nitration of the aromatic ring with nitric acid; -23.4
COC(=O)CC=Cc1ccc(F)cc1 + O (water) = COC(=O)CCC(O)c1ccc(F)cc1: addition of water to the C=C bond; -9.6
COC(=O)CC=Cc1ccc(F)cc1 + C (methane) = C=Cc1ccc(F)cc1 + CCC(=O)OC: exchange of groups with methane; 4.1
COC(=O)CC=Cc1ccc(F)cc1 + Cl (hydrogen chloride) = COC(=O)CC(Cl)Cc1ccc(F)cc1: addition of hydrogen chloride to the C=C bond; -13.7
COC(=O)CC=Cc1ccc(F)cc1 + Br (hydrogen bromide) = COC(=O)CCC(Br)c1ccc(F)cc1: addition of hydrogen bromide to the C=C bond; -15.9
COC(=O)CC=Cc1ccc(F)cc1 + [H][H] (hydrogen) = COC(=O)CCCc1ccc(F)cc1: hydrogenation of the C=C bond; -27.6
COC(=O)CC=Cc1ccc(F)cc1 + ClCl (chlorine) = COC(=O)CC=Cc1ccc(F)c(Cl)c1 + Cl (hydrogen chloride): chlorination of the aromatic ring; -26.7
COC(=O)CC=Cc1ccc(F)cc1 + O (water) = CO (methanol) + O=C(O)CC=Cc1ccc(F)cc1: hydrolysis of the C(=O)-O bond; 4.9
COC(=O)CC=Cc1ccc(F)cc1 + ClCl (chlorine) = COC(=O)C(Cl)C=Cc1ccc(F)cc1 + Cl (hydrogen chloride): chlorination of a saturated carbon; -25.9
COC(=O)CC=Cc1ccccc1 + ClCl (chlorine) = O=C(CC=Cc1ccccc1)OCCl + Cl (hydrogen chloride): chlorination of a saturated carbon; -28.1
COC(=O)CC=Cc1ccccc1 + Cl (hydrogen chloride) = COC(=O)CCC(Cl)c1ccccc1: addition of hydrogen chloride to the C=C bond; -14.0
COC(=O)CC=Cc1ccccc1 + C=CC=C (1,3-butadiene) = COC(=O)CC1CC=CCC1c1ccccc1: Diels-Alder reaction with 1,3-butadiene; -38.5
COC(=O)CC=Cc1ccccc1 + O (water) = COC(=O)CCC(O)c1ccccc1: addition of water to the C=C bond; -9.7
COC(=O)CC=Cc1ccccc1 + C (methane) = CC=Cc1ccccc1 + COC(C)=O (methyl acetate): exchange of groups with methane; 1.6
COC(=O)CC=Cc1ccccc1 + ClCl (chlorine) = COC(=O)C(Cl)C=Cc1ccccc1 + Cl (hydrogen chloride): chlorination of a saturated carbon; -26.0
COC(=O)CC=Cc1ccccc1 + C (methane) = CCC=Cc1ccccc1 + COC=O (methyl formate): exchange of groups with methane; 8.9
COC(=O)CC=Cc1ccccc1 + ClCl (chlorine) = COC(=O)CC=Cc1ccc(Cl)cc1 + Cl (hydrogen chloride): chlorination of the aromatic ring; -29.5
COC=CCC(=O)OC + O (water) = COCC(O)CC(=O)OC: addition of water to the C=C bond; -10.1
COC=CCC(=O)OC + C (methane) = CCC=COC + COC=O (methyl formate): exchange of groups with methane; 9.2
COC=CCC(=O)OC + BrBr (bromine) = COC(=O)CC(Br)C(Br)OC: addition of bromine to the C=C bond; -28.6
COC=CCC(=O)OC + Br (hydrogen bromide) = COCC(Br)CC(=O)OC: addition of hydrogen bromide to the C=C bond; -14.1
COC=CCC(=O)OC + ClCl (chlorine) = COC(=O)CC=COCCl + Cl (hydrogen chloride): chlorination of a saturated carbon; -29.8
COC=CCC(=O)OC + C (methane) = C=COC (methyl vinyl ether) + CCC(=O)OC: exchange of groups with methane; 2.7
COC=CCC(=O)OC + Br (hydrogen bromide) = COC(=O)CCC(Br)OC: addition of hydrogen bromide to the C=C bond; -19.5
COC=CCC(=O)OC + Cl (hydrogen chloride) = COCC(Cl)CC(=O)OC: addition of hydrogen chloride to the C=C bond; -12.3
COC=CCC(C)C + C (methane) = CC(C)C (isobutane) + CC=COC: exchange of groups with methane; 2.8
COC=CCC(C)C + O (water) = COC(O)CCC(C)C: addition of water to the C=C bond; -14.6
COC=CCC(C)C + ClCl (chlorine) = COC=CCC(C)(C)Cl + Cl (hydrogen chloride): chlorination of a saturated carbon; -34.1
COC=CCC(C)C + C (methane) = CC (ethane) + CCCC=COC: exchange of groups with methane; 4.6
COC=CCC(C)C + Cl (hydrogen chloride) = COC(Cl)CCC(C)C: addition of hydrogen chloride to the C=C bond; -16.0
COC=CCC(C)C + [H][H] (hydrogen) = COCCCC(C)C: hydrogenation of the C=C bond; -24.9
COC=CCC(C)C + BrBr (bromine) = COC(Br)C(Br)CC(C)C: addition of bromine to the C=C bond; -28.8
COC=CCC(C)C + ClCl (chlorine) = COC=CC(Cl)C(C)C + Cl (hydrogen chloride): chlorination of a saturated carbon; -31.1